## Geometry (computed, isolated molecules, Å, at the energy minimum)

### CC(C)(C)[C@@H]1OCC[C@H]2CCC[C@H]21, C12H22O

Rotational constants (GHz): 1.193, 0.671, 0.508

35
CC(C)(C)[C@@H]1OCC[C@H]2CCC[C@H]21
H 0.86 -2.83 0.64
H -0.77 -0.53 3.12
C -2.11 -1.05 -0.77
C -0.16 -1.35 2.73
H 1.29 -0.34 -1.03
C -0.24 -0.33 0.47
H -2.79 -1.90 -0.83
C -0.50 0.41 -1.99
C 0.70 -0.88 1.56
H -1.82 1.87 -1.07
H -0.88 0.45 0.93
H 0.47 -1.70 3.54
H 0.13 0.41 -2.88
H -2.31 -0.41 -2.82
H 1.98 1.88 -0.58
C 0.44 0.29 -0.77
H 2.26 -0.23 2.89
C -1.08 1.82 -1.87
H 2.10 -2.49 1.85
C 0.15 2.64 -1.51
C 1.51 -2.06 1.04
H 2.34 0.54 1.31
H -2.67 -0.20 -0.35
H 0.75 2.79 -2.41
H -0.09 3.63 -1.11
H 1.12 1.06 2.48
C 0.90 1.76 -0.50
H 2.21 -1.76 0.26
H -1.57 2.15 -2.79
O -1.08 -1.42 0.11
H 0.62 2.05 0.51
C 1.66 0.19 2.08
C -1.53 -0.70 -2.12
H -0.83 -2.15 2.43
H -1.05 -1.60 -2.52

### CC(C)(C)[C@@H]1OCC[C@@H]2S[C@@H](S)N[C@H]21, C10H19NOS2

Rotational constants (GHz): 0.826, 0.391, 0.290

33
CC(C)(C)[C@@H]1OCC[C@@H]2S[C@@H](S)N[C@H]21
O 1.61 -0.96 -0.24
H 2.39 -0.60 3.01
H 0.54 -0.41 -3.80
H -2.63 -0.10 2.30
H 1.12 1.03 -0.44
C -0.91 1.04 -2.12
H 1.70 0.48 -2.82
C 2.47 -0.77 0.87
H -0.63 -1.04 0.93
H -1.33 0.90 -3.12
H 1.58 -1.27 -2.66
C -0.96 -1.42 -1.70
H -1.35 -1.64 -2.70
H -1.82 -1.27 -1.04
S -2.75 2.23 2.87
C 1.00 -0.36 -2.82
H 3.21 -1.57 0.81
C 0.62 0.05 -0.40
S -0.55 0.34 3.45
H -3.81 2.15 2.05
C 0.63 0.25 2.08
H -1.08 1.85 0.84
N -1.39 0.89 0.94
H 2.99 0.19 0.76
C -0.25 -0.02 0.86
C -0.08 -0.18 -1.75
C 1.71 -0.80 2.19
H 1.09 1.23 1.96
H -0.40 -2.29 -1.36
H -1.74 1.19 -1.42
H 1.26 -1.79 2.34
C -1.94 0.74 2.27
H -0.30 1.94 -2.14